## Computed torsional profiles of Clc1ccc([C@@H]2C=CC3=CC=C[C@@H]32)cc1 (gas phase, the rest relaxed at each angle, atoms numbered as in the SMILES, hydrogens last, from a machine-learned potential, ±0.1 kcal/mol)

| C4-C5-C6-C7 angle (degrees) | energy (kcal/mol) |
| --- | --- |
| -150 | 0.1 |
| -120 | 0.0 |
| -90 | 0.7 |
| -60 | 3.0 |
| -30 | 4.0 |
| 0 | 1.6 |
| 30 | 0.2 |
| 60 | 0.0 |
| 90 | 0.9 |
| 120 | 3.1 |
| 150 | 4.3 |
| 180 | 1.5 |